## Tautomeric equilibria (computed, isolated molecules, 298.15 K, ±1.9 kJ/mol)

tautomer A	tautomer B	ΔH (A to B) (kJ/mol)	ΔG (A to B) (kJ/mol)
CS(=O)(=O)C=C(O)NCF	CS(=O)(=O)CC(=O)NCF	-57	-58
CS(=O)(=O)CC(O)=NCF	CS(=O)(=O)CC(=O)NCF	-64	-63
COC(O)=COCC#N	COC(=O)COCC#N	-109	-109